## Conformers, calculated (gas phase, atoms numbered as in the SMILES, hydrogens last, ±0.004 eV)

### C=C(C)[C@H](C=O)CC#N

| conformer | shape | ΔE (eV) |
| --- | --- | --- |
| 1 | C1-C2-C4-C5 -104°; C2-C4-C5-O6 -119°; C2-C4-C7-C8 -58° | 0.000 |
| 2 | C1-C2-C4-C5 44°; C2-C4-C5-O6 -121°; C2-C4-C7-C8 -60° | 0.016 |
| 3 | C1-C2-C4-C5 -106°; C2-C4-C5-O6 -108°; C2-C4-C7-C8 -168° | 0.040 |
| 4 | C1-C2-C4-C5 102°; C2-C4-C5-O6 91°; C2-C4-C7-C8 -175° | 0.094 |
| 5 | C1-C2-C4-C5 -112°; C2-C4-C5-O6 -141°; C2-C4-C7-C8 66° | 0.096 |

### C=C(C)[C@H](C=O)CCC#N

| conformer | shape | ΔE (eV) |
| --- | --- | --- |
| 1 | C1-C2-C4-C5 -113°; C2-C4-C5-O6 -119°; C2-C4-C7-C8 -58°; C4-C7-C8-C9 -57° | 0.000 |
| 2 | C1-C2-C4-C5 -106°; C2-C4-C5-O6 -116°; C2-C4-C7-C8 -171°; C4-C7-C8-C9 59° | 0.002 |
| 3 | C1-C2-C4-C5 54°; C2-C4-C5-O6 -119°; C2-C4-C7-C8 -57°; C4-C7-C8-C9 -59° | 0.040 |
| 4 | C1-C2-C4-C5 91°; C2-C4-C5-O6 -124°; C2-C4-C7-C8 -168°; C4-C7-C8-C9 59° | 0.048 |
| 5 | C1-C2-C4-C5 -105°; C2-C4-C5-O6 -115°; C2-C4-C7-C8 -170°; C4-C7-C8-C9 176° | 0.050 |

### C=C(C)[C@H](C=O)CCl

| conformer | shape | ΔE (eV) |
| --- | --- | --- |
| 1 | C1-C2-C4-C5 -101°; C2-C4-C5-O6 -117°; C2-C4-C7-Cl8 -61° | 0.000 |
| 2 | C1-C2-C4-C5 -105°; C2-C4-C5-O6 -99°; C2-C4-C7-Cl8 -168° | 0.031 |
| 3 | C1-C2-C4-C5 29°; C2-C4-C5-O6 -144°; C2-C4-C7-Cl8 58° | 0.099 |
| 4 | C1-C2-C4-C5 -116°; C2-C4-C5-O6 92°; C2-C4-C7-Cl8 -178° | 0.112 |

### C=C(C)[C@H](C=O)CN(C)C

| conformer | shape | ΔE (eV) |
| --- | --- | --- |
| 1 | C1-C2-C4-C5 -101°; C2-C4-C5-O6 -117°; C2-C4-C7-N8 -50°; C4-C7-N8-C9 173° | 0.000 |
| 2 | C1-C2-C4-C5 102°; C2-C4-C5-O6 96°; C2-C4-C7-N8 173°; C4-C7-N8-C9 -170° | 0.009 |
| 3 | C1-C2-C4-C5 40°; C2-C4-C5-O6 -120°; C2-C4-C7-N8 -59°; C4-C7-N8-C9 -74° | 0.060 |
| 4 | C1-C2-C4-C5 -105°; C2-C4-C5-O6 -97°; C2-C4-C7-N8 -151°; C4-C7-N8-C9 172° | 0.070 |
| 5 | C1-C2-C4-C5 96°; C2-C4-C5-O6 94°; C2-C4-C7-N8 -157°; C4-C7-N8-C9 -66° | 0.080 |

### C=C(C)[C@H](C=O)CO

| conformer | shape | ΔE (eV) |
| --- | --- | --- |
| 1 | C1-C2-C4-C5 -109°; C2-C4-C5-O6 -126°; C2-C4-C7-O8 -174°; C4-C7-O8-H18 -69°; hydrogen bond O8-H···O6 2.21 Å | 0.000 |
| 2 | C1-C2-C4-C5 -110°; C2-C4-C5-O6 -129°; C2-C4-C7-O8 69°; C4-C7-O8-H18 66°; hydrogen bond O8-H···O6 2.12 Å | 0.024 |
| 3 | C1-C2-C4-C5 -127°; C2-C4-C5-O6 -123°; C2-C4-C7-O8 -63°; C4-C7-O8-H18 49° | 0.071 |
| 4 | C1-C2-C4-C5 -100°; C2-C4-C5-O6 -118°; C2-C4-C7-O8 -59°; C4-C7-O8-H18 -178° | 0.089 |
| 5 | C1-C2-C4-C5 -105°; C2-C4-C5-O6 -97°; C2-C4-C7-O8 -168°; C4-C7-O8-H18 -160° | 0.097 |

### C=C(C)[C@H](C=O)C[S@](C)=O

| conformer | shape | ΔE (eV) |
| --- | --- | --- |
| 1 | C1-C2-C4-C5 -107°; C2-C4-C5-O6 -110°; C2-C4-C7-S8 -163°; C4-C7-S8-C9 175° | 0.000 |
| 2 | C1-C2-C4-C5 34°; C2-C4-C5-O6 -114°; C2-C4-C7-S8 -157°; C4-C7-S8-C9 179° | 0.006 |
| 3 | C1-C2-C4-C5 -100°; C2-C4-C5-O6 -125°; C2-C4-C7-S8 -65°; C4-C7-S8-C9 -173° | 0.026 |
| 4 | C1-C2-C4-C5 -102°; C2-C4-C5-O6 -126°; C2-C4-C7-S8 -87°; C4-C7-S8-C9 78° | 0.027 |
| 5 | C1-C2-C4-C5 94°; C2-C4-C5-O6 -119°; C2-C4-C7-S8 -162°; C4-C7-S8-C9 173° | 0.045 |